**Conformers (calculated, isolated molecules, atoms numbered as in the SMILES, hydrogens last, ±0.1 kcal/mol)**

C[Si](C)(C)c1ncccc1CF:

conformer	shape	ΔE (kcal/mol)
1	C1-Si2-C5-N6 -35°; C9-C10-C11-F12 -117°	0.00
2	C1-Si2-C5-N6 136°; C9-C10-C11-F12 16°	0.54

Cc1ccc(-c2cccnc2C(C)C)cc1:

conformer	shape	ΔE (kcal/mol)
1	C4-C5-C6-C7 -55°; N10-C11-C12-C13 -63°	0.00
2	C4-C5-C6-C7 -123°; N10-C11-C12-C13 -56°	0.01
3	C4-C5-C6-C7 -85°; N10-C11-C12-C13 -70°	0.51
4	C4-C5-C6-C7 100°; N10-C11-C12-C13 135°	3.25
5	C4-C5-C6-C7 -75°; N10-C11-C12-C13 138°	3.26

Cc1ccc(-c2ncccc2C(C)(C)C)cc1:

conformer	shape	ΔE (kcal/mol)
1	C4-C5-C6-N7 -83°; C10-C11-C12-C13 -115°	0.00
2	C4-C5-C6-N7 99°; C10-C11-C12-C13 15°	0.06
3	C4-C5-C6-N7 -81°; C10-C11-C12-C13 177°	1.31

Cc1ccc(-c2ncccc2C(F)F)cc1:

conformer	shape	ΔE (kcal/mol)
1	C4-C5-C6-N7 -42°; C10-C11-C12-F13 33°	0.00
2	C4-C5-C6-N7 -43°; C10-C11-C12-F13 -101°	3.26